Calculated reaction enthalpies from bond strengths (gas phase, 298.15 K, bond dissociation enthalpies in kcal/mol, machine-learned potential, ±0.5 kcal/mol)

CSCNC(=O)C(N)F + [H][H] -> NCF + CSCNC=O: ΔH -3.9 kcal/mol
  broken: C-C in CSCNC(=O)C(N)F 85.8, H-H in [H][H] 104.1
  formed: C-H in NCF 99.6, C-H in CSCNC=O 94.2

CSCNC(=O)C(N)N + S -> CSCS + NC(=O)C(N)N: ΔH 1.2 kcal/mol
  broken: C-N in CSCNC(=O)C(N)N 92.6, S-H in S 90.9
  formed: C-S in CSCS 67.0, N-H in NC(=O)C(N)N 115.3

CSCNC(=O)C(N)S + C -> CNCSC + NC(S)C=O: ΔH 32.0 kcal/mol
  broken: N-C in CSCNC(=O)C(N)S 99.9, C-H in C 104.7
  formed: N-C in CNCSC 82.2, C-H in NC(S)C=O 90.4